Calculated positions (Å), molecules relaxed and distorted. Atoms in the order of the SMILES, hydrogens last

## C/N=C(\CC=O)C(=O)OC

9.03 eV higher:
19
positions
C 1.84 -0.53 1.73
N 0.50 0.34 1.21
C 0.05 -0.34 0.17
C 0.43 -1.59 -0.37
C 1.59 -1.67 -1.32
O 2.27 -0.86 -1.40
C -1.19 0.67 -0.22
O -1.64 0.24 -1.32
O -1.16 1.66 0.12
C -2.35 2.33 -0.52
H 2.52 0.04 1.39
H 1.82 -1.54 1.55
H 1.64 -0.43 2.83
H 0.22 -2.31 0.25
H -0.41 -1.63 -1.12
H 1.50 -2.71 -1.78
H -3.36 1.97 -0.27
H -2.03 2.76 -1.47
H -2.41 3.36 0.23

Relaxed:
19
positions
C 1.78 -0.45 1.78
N 0.67 0.27 1.19
C 0.03 -0.25 0.23
C 0.26 -1.59 -0.42
C 1.51 -1.64 -1.26
O 2.31 -0.74 -1.35
C -1.09 0.56 -0.40
O -1.70 0.17 -1.36
O -1.30 1.72 0.21
C -2.35 2.50 -0.38
H 2.70 0.02 1.42
H 1.82 -1.51 1.55
H 1.74 -0.31 2.86
H 0.33 -2.38 0.33
H -0.58 -1.84 -1.07
H 1.67 -2.60 -1.79
H -3.29 1.95 -0.36
H -2.10 2.74 -1.41
H -2.42 3.39 0.22

## COc1ccc(-c2ccc(SC)s2)cc1

6.05 eV higher:
27
positions
C -1.42 4.77 2.16
O -0.31 3.78 2.50
C -0.26 2.63 1.84
C 1.05 1.77 2.21
C 1.11 0.57 1.44
C 0.05 0.12 0.48
C 0.05 -1.07 -0.12
C 0.80 -2.34 0.25
C 0.59 -3.42 -0.54
C -0.03 -3.14 -1.64
S -0.49 -4.23 -2.98
C 0.89 -3.72 -4.22
S -0.55 -1.45 -1.56
C -1.03 0.95 0.30
C -1.26 2.28 0.93
H -1.36 4.91 1.28
H -2.30 4.23 2.56
H -1.15 5.50 2.90
H 1.77 2.10 2.76
H 1.85 -0.10 1.56
H 1.24 -2.24 1.22
H 1.19 -4.48 -0.30
H 1.94 -3.93 -3.78
H 0.93 -2.73 -4.49
H 0.71 -4.26 -4.96
H -1.90 0.69 -0.36
H -2.04 2.82 0.75

Relaxed:
27
positions
C -1.29 4.67 2.22
O -0.20 3.81 2.47
C -0.19 2.62 1.81
C 0.90 1.79 2.06
C 1.00 0.56 1.43
C 0.01 0.13 0.54
C 0.12 -1.19 -0.10
C 0.76 -2.31 0.37
C 0.68 -3.41 -0.51
C -0.03 -3.13 -1.65
S -0.39 -4.22 -2.97
C 0.86 -3.70 -4.18
S -0.59 -1.50 -1.64
C -1.07 0.97 0.29
C -1.18 2.21 0.91
H -1.33 4.96 1.17
H -2.23 4.21 2.51
H -1.12 5.55 2.83
H 1.66 2.13 2.75
H 1.86 -0.06 1.62
H 1.25 -2.34 1.33
H 1.11 -4.38 -0.32
H 1.86 -3.85 -3.77
H 0.71 -2.67 -4.46
H 0.72 -4.34 -5.05
H -1.85 0.65 -0.38
H -2.03 2.83 0.70

## CC(=O)C/C=C/C=C/C(C)(C)C

Relaxed:
30
positions
C -0.72 -2.01 -4.12
C -1.54 -0.75 -4.17
O -2.67 -0.73 -4.62
C -0.90 0.50 -3.59
C -1.07 0.51 -2.10
C -0.05 0.41 -1.23
C -0.22 0.41 0.21
C 0.80 0.35 1.07
C 0.74 0.36 2.57
C 1.39 -0.93 3.10
C -0.69 0.45 3.09
C 1.54 1.56 3.08
H -1.34 -2.87 -4.39
H 0.11 -1.92 -4.82
H -0.30 -2.15 -3.13
H 0.16 0.52 -3.84
H -1.40 1.36 -4.04
H -2.08 0.57 -1.73
H 0.97 0.35 -1.60
H -1.24 0.48 0.58
H 1.81 0.28 0.66
H 1.41 -0.92 4.19
H 0.83 -1.81 2.77
H 2.41 -1.02 2.74
H -1.29 -0.41 2.77
H -1.18 1.36 2.75
H -0.69 0.46 4.18
H 2.57 1.52 2.73
H 1.55 1.58 4.17
H 1.10 2.49 2.73

9.05 eV higher:
30
positions
C -0.79 -1.98 -4.28
C -1.54 -0.86 -4.07
O -2.66 -0.59 -4.74
C -0.99 0.52 -3.45
C -0.95 0.36 -2.18
C -0.08 0.43 -1.28
C -0.16 0.59 0.13
C 0.77 0.43 1.00
C 0.73 0.45 2.51
C 1.26 -1.01 3.01
C -0.82 0.57 3.18
C 1.57 1.47 3.05
H -1.40 -2.83 -4.20
H 0.22 -2.03 -4.66
H -0.23 -2.07 -3.10
H -0.07 0.36 -3.76
H -1.44 1.47 -4.04
H -2.11 0.42 -1.70
H 0.88 0.29 -1.52
H -1.26 0.56 0.56
H 1.91 0.32 0.61
H 1.28 -0.78 4.29
H 0.67 -2.02 3.16
H 2.41 -0.93 2.72
H -1.30 -0.54 2.86
H -1.14 1.40 2.62
H -0.70 0.56 4.34
H 2.59 1.59 2.78
H 1.68 1.63 4.14
H 1.11 2.55 2.54

## Nc1ccc([C@H](N)C(=O)NC[C@H]2CO2)cc1

Relaxed:
31
positions
N 4.37 -2.93 -0.77
C 3.27 -2.23 -0.26
C 3.47 -1.13 0.59
C 2.39 -0.47 1.15
C 1.08 -0.89 0.89
C -0.08 -0.12 1.48
N -1.23 -1.00 1.68
C -0.44 1.03 0.53
O 0.19 2.07 0.54
N -1.45 0.77 -0.32
C -1.93 1.77 -1.24
C -2.93 2.69 -0.60
C -4.08 3.19 -1.34
O -4.22 2.12 -0.39
C 0.89 -1.97 0.04
C 1.97 -2.64 -0.52
H 4.17 -3.43 -1.62
H 5.20 -2.38 -0.86
H 4.48 -0.80 0.81
H 2.55 0.38 1.79
H 0.26 0.36 2.39
H -1.91 -0.56 2.29
H -0.93 -1.86 2.13
H -1.98 -0.08 -0.16
H -1.07 2.34 -1.59
H -2.39 1.27 -2.09
H -2.55 3.27 0.24
H -4.54 4.12 -1.05
H -4.21 2.89 -2.37
H -0.12 -2.30 -0.19
H 1.80 -3.49 -1.17

3.26 eV higher:
31
positions
N 4.45 -2.86 -0.79
C 3.21 -2.26 -0.30
C 3.40 -1.17 0.57
C 2.38 -0.46 1.17
C 1.12 -0.82 0.78
C -0.07 -0.16 1.48
N -1.18 -0.96 1.64
C -0.44 1.03 0.56
O 0.21 2.10 0.54
N -1.49 0.75 -0.26
C -1.94 1.82 -1.23
C -2.87 2.75 -0.54
C -4.16 3.14 -1.38
O -4.31 2.15 -0.41
C 0.85 -1.95 -0.01
C 1.92 -2.67 -0.47
H 4.21 -3.35 -1.63
H 5.17 -2.41 -0.82
H 4.49 -0.80 0.80
H 2.62 0.36 1.89
H 0.21 0.38 2.39
H -1.99 -0.56 2.34
H -0.99 -1.89 2.04
H -1.95 -0.11 -0.07
H -1.10 2.30 -1.65
H -2.39 1.34 -2.05
H -2.56 3.24 0.26
H -4.55 4.16 -1.00
H -4.15 2.92 -2.33
H -0.16 -2.28 -0.14
H 1.78 -3.46 -1.10